Proton affinities (computed, gas phase, 298.15 K, ±0.6 kcal/mol)

CC(=O)OC1CC(C(C)(C)C)OC1=O:

ion formed: atom; proton affinity (kcal/mol)
- CC(=O)OC1CC(C(C)(C)C)OC1=[OH+]: O; 210.2
- CC(=O)OC1CC(C(C)(C)C)[OH+]C1=O: O; 188.6
- CC(=O)[OH+]C1CC(C(C)(C)C)OC1=O: O; 184.3

Cc1ccc(C(CC2CC2)C(=O)O)cc1:

- Cc1ccc(C(CC2CC2)C(O)=[OH+])cc1: O; 206.0

CC(=O)OCC(=O)C=CCC#N:

- CC(=O)OCC(=[OH+])C=CCC#N: O; 203.6
- CC(=[OH+])OCC(=O)C=CCC#N: O; 202.6
- CC(=O)OCC(=O)C=CCC#[NH+]: N; 202.1

O=C(O)CCC(=O)NCCCl:

- O=C(O)CCC(=[OH+])NCCCl: O; 220.9

CC(O)c1cc(C(F)F)ccc1[Si](C)(C)CC(F)(F)F:

- CC([OH2+])c1cc(C(F)F)ccc1[Si](C)(C)CC(F)(F)F: O; 199.2

CC(=O)C[SiH2]CCF:

- CC(=[OH+])C[SiH2]CCF: O; 211.1

O=C(O)CCc1ccc(Cl)cc1:

- OC(=[OH+])CCc1ccc(Cl)cc1: O; 197.9

SN1CCN(c2ccccc2)CC1:

- SN1CC[NH+](c2ccccc2)CC1: N; 225.3
- S[NH+]1CCN(c2ccccc2)CC1: N; 215.5
- [SH2+]N1CCN(c2ccccc2)CC1: S; 191.8

NCC(COc1ccccc1)C1CC1:

- [NH3+]CC(COc1ccccc1)C1CC1: N; 230.4

Cc1ccc(C(O)(C#N)CS)cc1:

- Cc1ccc(C(O)(C#[NH+])CS)cc1: N; 191.6
- Cc1ccc(C(O)(C#N)C[SH2+])cc1: S; 190.5